Geometry, computed (gas phase, Å, at the energy minimum)

17
C4H7NO5
H -0.4756 -1.8194 -2.7583
H 1.0735 2.2707 1.8462
C 1.4140 -0.0744 0.7673
H 0.5936 1.5995 3.4206
H -1.4727 -1.9057 -1.2591
O -2.5126 -0.3375 -2.9944
O 0.3593 -0.9506 -1.1434
N -1.5542 -0.0955 -2.2826
H -0.4482 1.3536 2.0040
H 1.7190 0.7911 0.1670
O -1.1861 0.9975 -1.9044
C -0.7750 -1.3177 -1.8469
O 1.2976 0.2293 2.1171
H 2.1791 -0.8417 0.6542
C 0.1332 -0.6054 0.1650
C 0.5825 1.4328 2.3487
O -0.9273 -0.7264 0.6993
SMILES: COCC(=O)OC[N+](=O)[O-]